Electron affinities of radicals (calculated, gas phase, 298.15 K, from a machine-learned potential, ±1.8 kJ/mol)

radical                anion                   electron affinity (kJ/mol)
CC(C[NH])CCC#N         CC(C[NH-])CCC#N         129.3
CC(CN)C[CH]C#N         CC(CN)C[CH-]C#N         140.8
CC(CN)CCC[O]           CC(CN)CCC[O-]           215.1
CC(C[NH])CCN           CC(C[NH-])CCN           102.7
CC(CN)CC[NH]           CC(CN)CC[NH-]           81.2
CC(C[NH])CF            CC(C[NH-])CF            94.3
CC(C[NH])CN            CC(C[NH-])CN            100.0
CC(CN)C[S]             CC(CN)C[S-]             205.5
CC(C[NH])CS(C)(=O)=O   CC(C[NH-])CS(C)(=O)=O   152.0
CC([CH]S(C)(=O)=O)CN   CC([CH-]S(C)(=O)=O)CN   202.0
[CH2]S(=O)(=O)CC(C)CN  [CH2-]S(=O)(=O)CC(C)CN  224.3
C[C](CN)S(C)=O         C[C-](CN)S(C)=O         146.5
CC(C[NH])S(C)=O        CC(C[NH-])S(C)=O        138.0
[CH2]S(=O)C(C)CN       [CH2-]S(=O)C(C)CN       183.1